**Calculated conformers of CC(=O)N/C=C/C=N\c1ccncc1 (isolated molecules, atoms numbered as in the SMILES, hydrogens last, ±0.4 kJ/mol)**

{"conformer": "1", "shape": "C1-C2-N4-C5 178°; C2-N4-C5-C6 180°; C5-C6-C7-N8 -180°; C7-N8-C9-C10 92°", "relative_energy_kj_per_mol": 0.0}
{"conformer": "2", "shape": "C1-C2-N4-C5 0°; C2-N4-C5-C6 -180°; C5-C6-C7-N8 -180°; C7-N8-C9-C10 -91°", "relative_energy_kj_per_mol": 6.8}
{"conformer": "3", "shape": "C1-C2-N4-C5 0°; C2-N4-C5-C6 179°; C5-C6-C7-N8 180°; C7-N8-C9-C10 80°", "relative_energy_kj_per_mol": 6.8}
{"conformer": "4", "shape": "C1-C2-N4-C5 -178°; C2-N4-C5-C6 -1°; C5-C6-C7-N8 179°; C7-N8-C9-C10 92°", "relative_energy_kj_per_mol": 10.4}